Reaction energies, computed (gas phase, 298.15 K, from a machine-learned potential, ±0.8 kcal/mol)

{"reaction": "CCc1ccc(NC(C)=O)nc1 + chlorine (ClCl) -> CC(=O)Nc1ccc(C(C)Cl)cn1 + hydrogen chloride (Cl)", "type": "chlorination of a saturated carbon", "heat_of_reaction_kcal_per_mol": -30.0, "gibbs_energy_of_reaction_kcal_per_mol": -29.0}